Calculated positions (Å), a molecule relaxed and distorted. Atoms in the order of the SMILES, hydrogens last

C=CCN=C=N:

Relaxed:
atom	x (Å)	y (Å)	z (Å)
C1	1.811	0.173	-0.626
C2	1.029	1.061	-0.020
C3	-0.453	0.929	0.153
N4	-0.983	-0.261	-0.491
C5	-1.529	-1.188	0.073
N6	-2.224	-2.099	0.519
H7	1.405	-0.731	-1.054
H8	2.875	0.342	-0.710
H9	1.455	1.966	0.397
H10	-0.700	0.943	1.218
H11	-0.942	1.793	-0.300
H12	-1.744	-2.927	0.840

1.103 eV higher:
atom	x (Å)	y (Å)	z (Å)
C1	1.832	0.126	-0.615
C2	0.974	1.074	0.038
C3	-0.574	0.957	0.095
N4	-0.985	-0.221	-0.519
C5	-1.505	-1.168	0.081
N6	-2.251	-2.020	0.559
H7	1.473	-0.751	-1.103
H8	2.935	0.370	-0.585
H9	1.481	1.831	0.405
H10	-0.669	0.956	1.154
H11	-1.078	1.823	-0.273
H12	-1.760	-2.992	0.807